Conformers, calculated (isolated molecules, atoms numbered as in the SMILES, hydrogens last, ±0.1 kcal/mol):

**O=C(N[C@@H]1OC[C@@H]2CCC[C@@H]2O1)c1cc(/C=N/O)ncn1**

conformer	shape	ΔE (kcal/mol)
1	O1-C2-N3-C4 -1°; C2-N3-C4-O5 -104°; O1-C2-C13-C14 -2°; C14-C15-C16-N17 -1°; C16-N17-O18-H36 180°	0.00
2	O1-C2-N3-C4 -3°; C2-N3-C4-O5 -144°; O1-C2-C13-C14 0°; C14-C15-C16-N17 -1°; C16-N17-O18-H36 -180°	0.06
3	O1-C2-N3-C4 0°; C2-N3-C4-O5 -89°; O1-C2-C13-C14 1°; C14-C15-C16-N17 0°; C16-N17-O18-H36 -180°	0.51
4	O1-C2-N3-C4 -1°; C2-N3-C4-O5 -144°; O1-C2-C13-C14 0°; C14-C15-C16-N17 1°; C16-N17-O18-H36 -180°	0.93
5	O1-C2-N3-C4 -2°; C2-N3-C4-O5 -123°; O1-C2-C13-C14 1°; C14-C15-C16-N17 0°; C16-N17-O18-H36 180°	0.95

**O=C(N[C@@H]1OC[C@@H]2CCC[C@@H]2O1)c1cc(/C=N\O)ncn1**

conformer	shape	ΔE (kcal/mol)
1	O1-C2-N3-C4 1°; C2-N3-C4-O5 -142°; O1-C2-C13-C14 0°; C14-C15-C16-N17 180°; C16-N17-O18-H36 0°; N3 on C4 equatorial; C8 on C7 axial; C10 on C11 equatorial; hydrogen bond O18-H···N19 1.76 Å	0.00
2	O1-C2-N3-C4 3°; C2-N3-C4-O5 -135°; O1-C2-C13-C14 0°; C14-C15-C16-N17 -179°; C16-N17-O18-H36 0°; N3 on C4 equatorial; C8 on C7 axial; C10 on C11 equatorial; hydrogen bond O18-H···N19 1.76 Å	0.19
3	O1-C2-N3-C4 0°; C2-N3-C4-O5 -94°; O1-C2-C13-C14 0°; C14-C15-C16-N17 180°; C16-N17-O18-H36 0°; hydrogen bond O18-H···N19 1.76 Å	2.49
4	O1-C2-N3-C4 -1°; C2-N3-C4-O5 -116°; O1-C2-C13-C14 -1°; C14-C15-C16-N17 -5°; C16-N17-O18-H36 -179°	4.07
5	O1-C2-N3-C4 0°; C2-N3-C4-O5 -144°; O1-C2-C13-C14 0°; C14-C15-C16-N17 3°; C16-N17-O18-H36 180°	4.15

**O=C(N[C@@H]1OC[C@@H]2CCC[C@H]2O1)c1cc(/C=N\O)ncn1**

conformer	shape	ΔE (kcal/mol)
1	O1-C2-N3-C4 7°; C2-N3-C4-O5 -77°; O1-C2-C13-C14 3°; C14-C15-C16-N17 -179°; C16-N17-O18-H36 0°; N3 on C4 axial; C8 on C7 equatorial; C10 on C11 equatorial; hydrogen bond O18-H···N19 1.76 Å	0.00
2	O1-C2-N3-C4 -6°; C2-N3-C4-O5 -149°; O1-C2-C13-C14 -1°; C14-C15-C16-N17 0°; C16-N17-O18-H36 179°; N3 on C4 axial; C8 on C7 equatorial; C10 on C11 equatorial	0.46
3	O1-C2-N3-C4 -3°; C2-N3-C4-O5 -90°; O1-C2-C13-C14 0°; C14-C15-C16-N17 -180°; C16-N17-O18-H36 0°; hydrogen bond O18-H···N19 1.76 Å	1.12
4	O1-C2-N3-C4 -2°; C2-N3-C4-O5 -95°; O1-C2-C13-C14 0°; C14-C15-C16-N17 -3°; C16-N17-O18-H36 -180°	1.74

**O=C(N[C@@H]1OC[C@H]2CCC[C@@H]2O1)c1cc(/C=N\O)ncn1**

conformer	shape	ΔE (kcal/mol)
1	O1-C2-N3-C4 2°; C2-N3-C4-O5 -140°; O1-C2-C13-C14 0°; C14-C15-C16-N17 180°; C16-N17-O18-H36 0°; N3 on C4 equatorial; C8 on C7 equatorial; C10 on C11 equatorial; hydrogen bond O18-H···N19 1.76 Å	0.00
2	O1-C2-N3-C4 -1°; C2-N3-C4-O5 -103°; O1-C2-C13-C14 0°; C14-C15-C16-N17 3°; C16-N17-O18-H36 180°; N3 on C4 equatorial; C8 on C7 equatorial; C10 on C11 equatorial	0.56
3	O1-C2-N3-C4 3°; C2-N3-C4-O5 -145°; O1-C2-C13-C14 0°; C14-C15-C16-N17 -2°; C16-N17-O18-H36 -180°; N3 on C4 equatorial; C8 on C7 equatorial; C10 on C11 equatorial	0.66
4	O1-C2-N3-C4 8°; C2-N3-C4-O5 -84°; O1-C2-C13-C14 1°; C14-C15-C16-N17 -180°; C16-N17-O18-H36 0°; hydrogen bond O18-H···N19 1.76 Å	5.12
5	O1-C2-N3-C4 -160°; C2-N3-C4-O5 169°; O1-C2-C13-C14 25°; C14-C15-C16-N17 180°; C16-N17-O18-H36 0°; N3 on C4 equatorial; C8 on C7 equatorial; C10 on C11 equatorial; hydrogen bond O18-H···N19 1.75 Å	5.36

**O=C(N[C@@H]1OC[C@@H]2SC[C@H]2O1)N[C@]12CCCC[C@H]1CCCN2**

conformer	shape	ΔE (kcal/mol)
1	O1-C2-N3-C4 -16°; C2-N3-C4-O5 -85°; O1-C2-N12-C13 -10°; C2-N12-C13-C14 67°	0.00
2	O1-C2-N3-C4 148°; C2-N3-C4-O5 -160°; O1-C2-N12-C13 3°; C2-N12-C13-C14 61°; hydrogen bond N12-H···O11 2.08 Å	0.50
3	O1-C2-N3-C4 14°; C2-N3-C4-O5 -143°; O1-C2-N12-C13 6°; C2-N12-C13-C14 61°	0.67
4	O1-C2-N3-C4 -155°; C2-N3-C4-O5 -69°; O1-C2-N12-C13 -10°; C2-N12-C13-C14 61°; hydrogen bond N12-H···O5 2.02 Å	1.88
5	O1-C2-N3-C4 -154°; C2-N3-C4-O5 -70°; O1-C2-N12-C13 -9°; C2-N12-C13-C14 63°; hydrogen bond N12-H···O5 2.02 Å	2.12

**O=C(N[C@@H]1OC[C@H]2SC[C@@H]2O1)N[C@@]12CCCC[C@@H]1CCCN2**

conformer	shape	ΔE (kcal/mol)
1	O1-C2-N3-C4 14°; C2-N3-C4-O5 -152°; O1-C2-N12-C13 7°; C2-N12-C13-C14 66°; N3 on C4 equatorial; S8 on C7 equatorial; C9 on C10 equatorial; N12 on C13 equatorial; N22 on C13 axial; C19 on C18 equatorial; N12 on C13 axial; C14 on C13 equatorial; C17 on C18 axial; hydrogen bond N22-H···O1 2.24 Å	0.00
2	O1-C2-N3-C4 -16°; C2-N3-C4-O5 -88°; O1-C2-N12-C13 -9°; C2-N12-C13-C14 -60°; N3 on C4 equatorial; S8 on C7 equatorial; C9 on C10 equatorial; N12 on C13 equatorial; N22 on C13 axial; C19 on C18 equatorial; N12 on C13 axial; C14 on C13 equatorial; C17 on C18 axial	2.49
3	O1-C2-N3-C4 -150°; C2-N3-C4-O5 -77°; O1-C2-N12-C13 0°; C2-N12-C13-C14 -64°; hydrogen bond N12-H···O5 2.09 Å	3.26
4	O1-C2-N3-C4 0°; C2-N3-C4-O5 -117°; O1-C2-N12-C13 147°; C2-N12-C13-C14 89°; N3 on C4 equatorial; S8 on C7 equatorial; C9 on C10 equatorial; N12 on C13 equatorial; N22 on C13 axial; C19 on C18 equatorial; N12 on C13 axial; C14 on C13 equatorial; C17 on C18 axial	3.57
5	O1-C2-N3-C4 11°; C2-N3-C4-O5 59°; O1-C2-N12-C13 154°; C2-N12-C13-C14 -174°; N3 on C4 equatorial; S8 on C7 equatorial; C9 on C10 equatorial; N12 on C13 axial; N22 on C13 equatorial; C19 on C18 axial; N12 on C13 equatorial; C14 on C13 axial; C17 on C18 equatorial; hydrogen bond N3-H···N22 2.00 Å	4.96